## Tautomeric equilibria, calculated (isolated molecules, 298.15 K, ±1.5 kJ/mol)

tautomer A	tautomer B	ΔH (A to B) (kJ/mol)	ΔG (A to B) (kJ/mol)	B at equilibrium (%)
O=C(O)CC=C(O)O	O=C(O)CCC(=O)O	-95	-96	>99
OC(O)=CC=C(O)O	O=C(O)CCC(=O)O	-192	-191	>99